Isomers, calculated (gas phase, 298.15 K, ±0.3 kcal/mol)

C12H19FN8S

isomer,ΔH relative to the lowest isomer listed (kcal/mol)
CNCC[C@@H]1[C@@H](CCc2nnn[nH]2)[C@@H](F)[C@@H]1Cc1nnns1,0.0
CNCC[C@@H]1[C@H](CCc2nnn[nH]2)[C@@H](F)[C@H]1Cc1nnns1,2.0
CNCC[C@@H]1[C@@H](CCc2nnn[nH]2)[C@H](F)[C@@H]1Cc1nnns1,2.1
CNCC[C@@H]1[C@H](CCc2nnn[nH]2)[C@@H](F)[C@@H]1Cc1nnns1,5.3

C19H35N3OSi

isomer,ΔH relative to the lowest isomer listed (kcal/mol)
CC(C)[C@@]12CCOC[C@@H]1CCC[C@H](Cc1nn[nH]c1[Si](C)(C)C)C2,0.0
CC(C)[C@@]12CCOC[C@@H]1CCC[C@@H](Cc1nn[nH]c1[Si](C)(C)C)C2,1.1
CC(C)[C@@]12CCOC[C@H]1CCC[C@@H](Cc1nn[nH]c1[Si](C)(C)C)C2,3.0
CC(C)[C@@]12CCOC[C@H]1CCC[C@H](Cc1nn[nH]c1[Si](C)(C)C)C2,3.6